## Isomers, calculated (gas phase, 298.15 K)

### C14H25N3OS (±0.3 kcal/mol)

isomer: ΔH relative to the lowest isomer listed (kcal/mol)
- C1CC[C@H]2OC[C@H](C[C@@]34CSCN[C@@H]3NCN4)[C@H]2C1: 0.0
- C1CC[C@H]2OC[C@H](C[C@]34CSCN[C@@H]3NCN4)[C@@H]2C1: 4.6
- C1CC[C@H]2OC[C@@H](C[C@]34CSCN[C@@H]3NCN4)[C@H]2C1: 4.8
- C1CC[C@H]2OC[C@H](C[C@]34CSCN[C@H]3NCN4)[C@@H]2C1: 4.9

### C6H14N2O2 (±0.5 kcal/mol)

- NC(=O)CC[C@H](N)CCO: 0.0
- NC[C@H](CCCO)C(N)=O: 2.6
- CN(C)C[C@H](CN)C(=O)O: 11.7
- COCNC(=O)[C@H](C)CN: 13.5
- CO/C(CN)=N/CCCO: 33.5
- CO/C(CN(C)C)=N/CO: 40.7
- NCCCCCC[N+](=O)[O-]: 74.2
- CN(C)CCCC[N+](=O)[O-]: 83.1

### C11H19N7O3S (±0.3 kcal/mol)

- CCO[C@]1(NO)[C@@H]2CCCS[C@H]2N(C(=O)c2nn[nH]n2)[C@H]1N: 0.0
- CCO[C@]1(NO)[C@H]2CCCS[C@H]2N(C(=O)c2nn[nH]n2)[C@H]1N: 1.0
- CCO[C@]1(NO)[C@@H]2CCCS[C@@H]2N(C(=O)c2nn[nH]n2)[C@H]1N: 2.3
- CCO[C@]1(NO)[C@H]2CCCS[C@@H]2N(C(=O)c2nn[nH]n2)[C@@H]1N: 3.0

### C7H11NO3S (±0.2 kcal/mol)

- CSC(=O)/C=C\[C@H](O)NC(C)=O: 0.0
- CSC(=O)/C=C/[C@H](O)NC(C)=O: 0.2

### C14H12S (±0.2 kcal/mol)

- C(/C=C/c1cccs1)=C\c1ccccc1: 0.0
- C(=C/c1ccccc1)/C=C/c1cccs1: 2.2
- C(=C/c1cccs1)/C=C/c1ccccc1: 2.7
- C(/C=C\c1cccs1)=C/c1ccccc1: 4.7

### C7H12N2O3 (±0.2 kcal/mol)

- C[C@H]1[C@H](/C=N/O)[C@@H](C)[C@@H]1[N+](=O)[O-]: 0.0
- C[C@H]1[C@@H](/C=N/O)[C@H](C)[C@H]1[N+](=O)[O-]: 1.5
- C[C@H]1[C@@H](/C=N/O)[C@H](C)[C@@H]1[N+](=O)[O-]: 1.8
- C[C@H]1[C@H](/C=N\O)[C@@H](C)[C@H]1[N+](=O)[O-]: 3.2